Conformers of C=C/C(=N\O)[C@]1(/C(C)=C\c2cccs2)CNC(Br)(Br)C1 (calculated, gas phase, atoms numbered as in the SMILES, hydrogens last, ±0.4 kJ/mol):

conformer,shape,relative energy (kJ/mol)
1,C1-C2-C3-N4 178°; C3-N4-O5-H24 178°; C2-C3-C6-C7 -61°; C3-C6-C7-C8 138°; C7-C9-C10-C11 -78°,0.0
2,C1-C2-C3-N4 179°; C3-N4-O5-H24 177°; C2-C3-C6-C7 -62°; C3-C6-C7-C8 142°; C7-C9-C10-C11 100°,0.1
3,C1-C2-C3-N4 165°; C3-N4-O5-H24 176°; C2-C3-C6-C7 68°; C3-C6-C7-C8 48°; C7-C9-C10-C11 85°,5.4
4,C1-C2-C3-N4 171°; C3-N4-O5-H24 179°; C2-C3-C6-C7 -56°; C3-C6-C7-C8 146°; C7-C9-C10-C11 -60°,6.1
5,C1-C2-C3-N4 -7°; C3-N4-O5-H24 -179°; C2-C3-C6-C7 -51°; C3-C6-C7-C8 115°; C7-C9-C10-C11 75°,8.1